## Computed bond dissociation enthalpy by substituent (isolated molecules, 298.15 K, ±1.9 kJ/mol)

| substituent | molecule | product | bond dissociation enthalpy (kJ/mol) |
| --- | --- | --- | --- |
| tert-butyl | CC(C)(C)c1cnc(Cl)cn1 | CC(C)(C)c1cnc(Cl)[c]n1 + [H] | 451.0 |
| dimethylamino | CN(C)c1cnc(Cl)cn1 | CN(C)c1cnc(Cl)[c]n1 + [H] | 451.8 |
| isopropyl | CC(C)c1cnc(Cl)cn1 | CC(C)c1cnc(Cl)[c]n1 + [H] | 452.2 |
| vinyl | C=Cc1cnc(Cl)cn1 | C=Cc1cnc(Cl)[c]n1 + [H] | 452.3 |
| ethyl | CCc1cnc(Cl)cn1 | CCc1cnc(Cl)[c]n1 + [H] | 452.6 |
| phenyl | Clc1cnc(-c2ccccc2)cn1 | Clc1[c]nc(-c2ccccc2)cn1 + [H] | 452.6 |
| cyclopropyl | Clc1cnc(C2CC2)cn1 | Clc1[c]nc(C2CC2)cn1 + [H] | 453.1 |
| benzyl | Clc1cnc(Cc2ccccc2)cn1 | Clc1[c]nc(Cc2ccccc2)cn1 + [H] | 453.7 |
| ethynyl | C#Cc1cnc(Cl)cn1 | C#Cc1cnc(Cl)[c]n1 + [H] | 454.4 |
| H | Clc1cnccn1 | Clc1[c]nccn1 + [H] | 454.6 |
| methoxycarbonyl | COC(=O)c1cnc(Cl)cn1 | COC(=O)c1cnc(Cl)[c]n1 + [H] | 455.0 |
| amino | Nc1cnc(Cl)cn1 | Nc1cnc(Cl)[c]n1 + [H] | 455.6 |
| acetyl | CC(=O)c1cnc(Cl)cn1 | CC(=O)c1cnc(Cl)[c]n1 + [H] | 455.9 |
| methylthio | CSc1cnc(Cl)cn1 | CSc1cnc(Cl)[c]n1 + [H] | 456.1 |
| mercapto | Sc1cnc(Cl)cn1 | Sc1cnc(Cl)[c]n1 + [H] | 456.9 |
| acetamido | CC(=O)Nc1cnc(Cl)cn1 | CC(=O)Nc1cnc(Cl)[c]n1 + [H] | 457.1 |
| formyl | O=Cc1cnc(Cl)cn1 | O=Cc1cnc(Cl)[c]n1 + [H] | 457.5 |
| methoxy | COc1cnc(Cl)cn1 | COc1cnc(Cl)[c]n1 + [H] | 457.6 |
| hydroxymethyl | OCc1cnc(Cl)cn1 | OCc1cnc(Cl)[c]n1 + [H] | 457.8 |
| carbamoyl | NC(=O)c1cnc(Cl)cn1 | NC(=O)c1cnc(Cl)[c]n1 + [H] | 457.9 |
| cyano | N#Cc1cnc(Cl)cn1 | N#Cc1cnc(Cl)[c]n1 + [H] | 458.3 |
| trifluoromethyl | FC(F)(F)c1cnc(Cl)cn1 | FC(F)(F)c1cnc(Cl)[c]n1 + [H] | 458.5 |
| bromo | Clc1cnc(Br)cn1 | Clc1[c]nc(Br)cn1 + [H] | 458.5 |
| chloro | Clc1cnc(Cl)cn1 | Clc1[c]nc(Cl)cn1 + [H] | 458.6 |
| acetoxy | CC(=O)Oc1cnc(Cl)cn1 | CC(=O)Oc1cnc(Cl)[c]n1 + [H] | 458.6 |
| methylsulfonyl | CS(=O)(=O)c1cnc(Cl)cn1 | CS(=O)(=O)c1cnc(Cl)[c]n1 + [H] | 459.4 |
| hydroxy | Oc1cnc(Cl)cn1 | Oc1cnc(Cl)[c]n1 + [H] | 459.8 |
| fluoro | Fc1cnc(Cl)cn1 | Fc1cnc(Cl)[c]n1 + [H] | 460.7 |
| nitro | O=[N+]([O-])c1cnc(Cl)cn1 | O=[N+]([O-])c1cnc(Cl)[c]n1 + [H] | 461.4 |
| carboxy | O=C(O)c1cnc(Cl)cn1 | O=C(O)c1cnc(Cl)[c]n1 + [H] | 461.7 |